One bond to hydrogen stretched or pressed, computed positions (nm) and forces (kJ/mol/nm, ±9). Atoms in the order of the SMILES, hydrogens last

molecule	bond	relaxed length (nm)	length (nm)	force on H, away from its neighbour (kJ/mol/nm)	energy above the relaxed shape (kJ/mol)
COCCOS(C)(=O)=O	C1–H12	0.1093	0.1420	-4116	92.0
Cc1ccc([C@H]2C[C@H]2OC(F)(F)F)cc1	C1–H18	0.1089	0.1415	-4358	96.2
CC(=O)O[C@H]1CC[C@@H](C(=O)O)C1=O	C5–H17	0.1094	0.1006	3532	14.2

COCCOS(C)(=O)=O

atom x y z Fx Fy Fz
C1 0.0053 0.0244 -0.2205 1514 -1823 -2096
O2 -0.0402 -0.0708 -0.1259 280 267 -517
C3 0.0646 -0.1428 -0.0652 79 -56 105
C4 0.1401 -0.0637 0.0390 -30 1 -3
O5 0.0571 -0.0362 0.1537 -6 11 -3
S6 -0.0182 0.1029 0.1664 17 -26 28
C7 -0.1840 0.0578 0.1302 -24 -31 14
O8 -0.0106 0.1393 0.3033 -1 -1 3
O9 0.0301 0.1909 0.0650 1 18 -29
H10 -0.0831 0.0689 -0.2653 103 -174 -199
H11 0.0638 0.1034 -0.1733 257 -173 -193
H12 0.0812 -0.0395 -0.3221 -2145 1921 2943
H13 0.1362 -0.1775 -0.1407 -44 30 -32
H14 0.0190 -0.2298 -0.0183 -22 9 6
H15 0.2227 -0.1230 0.0777 0 -7 -3
H16 0.1787 0.0301 -0.0001 10 5 -9
H17 -0.1874 0.0181 0.0292 -7 5 4
H18 -0.2155 -0.0162 0.2033 15 21 -15
H19 -0.2434 0.1483 0.1398 2 3 -5

Cc1ccc([C@H]2C[C@H]2OC(F)(F)F)cc1

atom x y z Fx Fy Fz
C1 -0.3813 0.1256 -0.0284 -2098 -2457 -1270
C2 -0.2383 0.0819 -0.0435 -223 -269 -162
C3 -0.1367 0.1431 0.0298 -75 63 55
C4 -0.0040 0.1050 0.0152 40 -11 -31
C5 0.0317 0.0032 -0.0734 -36 29 23
C6 0.1712 -0.0440 -0.0917 12 -13 -11
C7 0.2907 0.0420 -0.0570 13 -24 10
C8 0.2611 -0.0781 0.0247 12 6 -25
O9 0.2162 -0.0513 0.1559 -1 5 -15
C10 0.1587 -0.1556 0.2180 8 -6 40
F11 0.1148 -0.1139 0.3354 3 4 1
F12 0.0564 -0.2073 0.1503 -9 -4 -15
F13 0.2454 -0.2555 0.2389 0 -1 -9
C14 -0.0699 -0.0583 -0.1465 9 8 2
C15 -0.2025 -0.0195 -0.1320 57 -28 -33
H16 -0.4059 0.1432 0.0761 -186 -196 -43
H17 -0.3996 0.2183 -0.0828 -188 -189 -135
H18 -0.4698 0.0275 -0.0790 2699 3044 1564
H19 -0.1617 0.2217 0.1000 10 -3 0
H20 0.0715 0.1546 0.0747 -18 -5 0
H21 0.1841 -0.1096 -0.1768 -2 2 6
H22 0.3770 0.0399 -0.1217 -12 2 5
H23 0.2697 0.1372 -0.0106 -2 9 6
H24 0.3250 -0.1650 0.0180 -8 9 6
H25 -0.0448 -0.1382 -0.2153 -6 11 2
H26 -0.2793 -0.0692 -0.1900 0 15 30

CC(=O)O[C@H]1CC[C@@H](C(=O)O)C1=O

atom x y z Fx Fy Fz
C1 0.1136 0.3509 0.1054 28 1 -22
C2 0.0909 0.2468 0.0005 13 -35 93
O3 0.0723 0.2664 -0.1164 -13 -17 -86
O4 0.0955 0.1223 0.0551 3 54 109
C5 0.0662 0.0164 -0.0335 -1098 -687 3014
C6 0.1207 -0.1175 0.0128 -9 -45 55
C7 0.0381 -0.2174 -0.0697 9 9 0
C8 -0.1030 -0.1578 -0.0727 -35 8 -17
C9 -0.2003 -0.2240 0.0254 19 -55 21
O10 -0.1823 -0.3336 0.0704 -6 47 -21
O11 -0.3099 -0.1530 0.0532 -2 2 4
C12 -0.0830 -0.0101 -0.0417 -51 -56 69
O13 -0.1707 0.0696 -0.0181 -6 2 3
H14 0.1127 0.4490 0.0592 4 -1 10
H15 0.2088 0.3331 0.1549 -13 4 -4
H16 0.0353 0.3439 0.1805 -19 0 11
H17 0.0986 0.0385 -0.1261 1182 770 -3238
H18 0.2278 -0.1269 -0.0031 1 9 -4
H19 0.1003 -0.1298 0.1193 1 -8 -1
H20 0.0780 -0.2239 -0.1709 0 -1 0
H21 0.0371 -0.3170 -0.0267 0 -6 6
H22 -0.1510 -0.1660 -0.1705 -1 1 2
H23 -0.2985 -0.0618 0.0210 -4 6 -5